Calculated conformers (gas phase, atoms numbered as in the SMILES, hydrogens last, ±0.4 kJ/mol)

C[C@H]1C[C@H](CNC2(S(=O)(=O)c3ccccc3)CC2)[C@H]2CCN[C@H]21:

conformer: shape | energy above the lowest (kJ/mol)
- 1: C3-C4-C5-N6 63°; C4-C5-N6-C7 -178°; C5-N6-C7-S8 -85°; N6-C7-S8-O9 -51°; C7-S8-C11-C12 -103° | 0.0
- 2: C3-C4-C5-N6 64°; C4-C5-N6-C7 61°; C5-N6-C7-S8 59°; N6-C7-S8-O9 -54°; C7-S8-C11-C12 90° | 4.9
- 3: C3-C4-C5-N6 -59°; C4-C5-N6-C7 -163°; C5-N6-C7-S8 -82°; N6-C7-S8-O9 -49°; C7-S8-C11-C12 -106° | 5.4
- 4: C3-C4-C5-N6 -180°; C4-C5-N6-C7 -65°; C5-N6-C7-S8 -58°; N6-C7-S8-O9 -50°; C7-S8-C11-C12 -92° | 7.3
- 5: C3-C4-C5-N6 64°; C4-C5-N6-C7 57°; C5-N6-C7-S8 57°; N6-C7-S8-O9 -56°; C7-S8-C11-C12 -94° | 8.8

C[C@H]1C[C@H](CNC2(S(=O)(=O)c3ccccc3)CC2)[C@@H]2CCN[C@H]21:

- 1: C3-C4-C5-N6 169°; C4-C5-N6-C7 180°; C5-N6-C7-S8 -81°; N6-C7-S8-O9 -179°; C7-S8-C11-C12 70° | 0.0
- 2: C3-C4-C5-N6 64°; C4-C5-N6-C7 -170°; C5-N6-C7-S8 -67°; N6-C7-S8-O9 55°; C7-S8-C11-C12 -89° | 2.3
- 3: C3-C4-C5-N6 62°; C4-C5-N6-C7 -162°; C5-N6-C7-S8 -78°; N6-C7-S8-O9 -180°; C7-S8-C11-C12 71° | 4.7
- 4: C3-C4-C5-N6 -60°; C4-C5-N6-C7 -173°; C5-N6-C7-S8 -68°; N6-C7-S8-O9 -169°; C7-S8-C11-C12 -85° | 7.1
- 5: C3-C4-C5-N6 64°; C4-C5-N6-C7 162°; C5-N6-C7-S8 -87°; N6-C7-S8-O9 177°; C7-S8-C11-C12 -97° | 7.2